Heats of reaction (calculated, isolated molecules, 298.15 K, ±1 kcal/mol):

{"reaction": "CCOCC(C)c1nn(C(F)(F)F)c(NO)c1CO = CCOCC(C)c1nn(C(F)(F)F)c(NO)c1C=O + hydrogen ([H][H])", "delta_h_kcal_per_mol": 12.2, "gibbs_energy_of_reaction_kcal_per_mol": 3.2}
{"reaction": "CCOCC(C)c1nn(C(F)(F)F)c(NO)c1CO + methane (C) = CC(C)c1nn(C(F)(F)F)c(NO)c1CO + CCOC", "delta_h_kcal_per_mol": 7.5, "gibbs_energy_of_reaction_kcal_per_mol": 4.5}
{"reaction": "CCOCC(C)c1nn(C(F)(F)F)c(NO)c1CO + chlorine (ClCl) = CC(Cl)OCC(C)c1nn(C(F)(F)F)c(NO)c1CO + hydrogen chloride (Cl)", "delta_h_kcal_per_mol": -35.7, "gibbs_energy_of_reaction_kcal_per_mol": -34.7}
{"reaction": "CCOCC(C)c1nn(C(F)(F)F)c(NO)c1CO + methane (C) = diethyl ether (CCOCC) + CCc1nn(C(F)(F)F)c(NO)c1CO", "delta_h_kcal_per_mol": 5.6, "gibbs_energy_of_reaction_kcal_per_mol": 2.0}
{"reaction": "CCOCC(C)c1nn(C(F)(F)F)c(NO)c1CO + chlorine (ClCl) = CC(COCCCl)c1nn(C(F)(F)F)c(NO)c1CO + hydrogen chloride (Cl)", "delta_h_kcal_per_mol": -26.3, "gibbs_energy_of_reaction_kcal_per_mol": -25.3}